Distorted molecules, calculated positions (Å) and forces (eV/Å, ±0.009). Atoms in the order of the SMILES, hydrogens last

# COc1ccc(C=C=CN(C)C)cc1

Energy above the relaxed shape: 10.446 eV

atom x y z Fx Fy Fz
C1 3.200 -1.950 -4.045 -3.495 -5.434 -7.596
O2 1.990 -1.333 -4.068 -2.986 1.434 4.338
C3 1.710 -1.022 -2.692 -0.829 3.048 1.089
C4 0.550 -0.028 -2.196 0.443 -5.486 -11.984
C5 -0.072 0.047 -1.089 1.479 3.661 7.299
C6 0.918 -0.038 0.020 6.039 -5.164 -1.002
C7 1.007 0.291 1.369 -11.683 6.403 -2.081
C8 -0.171 1.054 1.753 6.841 -4.776 -0.886
C9 -1.272 1.640 1.869 -4.802 4.047 2.445
N10 -2.572 1.159 2.327 0.990 8.146 -1.197
C11 -2.807 -0.112 2.353 2.402 -8.110 -2.512
C12 -3.366 2.071 3.247 -2.133 -4.666 -2.399
C13 2.198 -0.776 -0.185 -2.131 0.352 -6.236
C14 2.637 -1.219 -1.742 -2.163 1.068 5.746
H15 2.960 -2.179 -5.513 1.800 0.016 3.418
H16 3.944 -1.326 -4.053 4.402 3.171 0.602
H17 3.321 -3.003 -3.714 -0.345 1.073 0.435
H18 -0.142 -0.076 -3.201 1.371 1.302 2.200
H19 -0.700 0.915 -0.848 -1.077 -0.968 -0.622
H20 1.540 0.001 2.098 4.628 -2.209 4.504
H21 -1.212 2.786 1.921 -0.396 -1.530 -0.342
H22 -2.134 -0.655 3.039 -0.684 -0.352 0.884
H23 -3.795 -0.550 2.291 -0.485 0.663 0.587
H24 -2.311 -0.627 1.375 -1.071 1.164 1.425
H25 -4.566 1.689 2.955 3.308 1.558 1.299
H26 -3.077 1.745 4.238 -0.449 0.637 0.566
H27 -3.178 3.066 2.973 0.060 1.289 -0.006
H28 2.948 -1.047 0.529 -0.064 0.347 0.574
H29 3.556 -1.719 -1.715 1.031 -0.682 -0.547

# CCCCS(C)(=O)=O

Energy above the relaxed shape: 1.520 eV

atom x y z Fx Fy Fz
C1 1.698 -2.822 -0.051 -2.817 2.669 -2.545
C2 1.543 -1.282 -0.237 1.342 -0.851 3.661
C3 0.133 -0.873 -0.012 -1.882 2.075 3.139
C4 -0.016 0.756 -0.098 -0.518 -3.975 2.584
S5 -1.666 1.205 0.183 -2.229 -1.006 2.058
C6 -1.564 3.024 0.086 -3.931 -2.686 -3.195
O7 -2.063 0.806 1.576 1.123 1.196 -2.981
O8 -2.461 0.660 -0.911 0.730 0.880 0.801
H9 2.623 -3.122 -0.299 3.447 -1.098 -0.297
H10 1.344 -3.145 0.863 -0.398 -0.550 2.005
H11 1.067 -3.251 -0.818 -0.380 -0.434 -0.108
H12 2.277 -0.815 0.526 -1.293 -0.311 -1.054
H13 1.820 -0.908 -1.164 0.850 0.174 -1.943
H14 -0.293 -1.141 1.105 1.096 0.400 -2.844
H15 -0.524 -1.311 -0.754 -0.194 -0.093 -0.012
H16 0.295 1.087 -0.989 0.855 1.219 -3.552
H17 0.602 1.189 0.641 0.553 0.462 1.058
H18 -1.001 3.282 0.859 2.744 1.525 2.801
H19 -2.615 3.334 0.257 0.630 -0.019 -0.188
H20 -1.279 3.203 -0.958 0.272 0.425 0.615